**Electron affinities of radicals, calculated (isolated molecules, 298.15 K, ±2 kJ/mol)**

radical,anion,electron affinity (kJ/mol)
[C]#CCC(=S)C#C,[C-]#CCC(=S)C#C,318
[C]#CC(=S)CC#C,[C-]#CC(=S)CC#C,362
O=C([CH]c1ccc(Cl)cc1)SCCl,O=C([CH-]c1ccc(Cl)cc1)SCCl,267
[C]#COc1ccc(OCC)cc1C(=O)OCCC,[C-]#COc1ccc(OCC)cc1C(=O)OCCC,296
[CH2]S(=O)(=O)C(O)(C#N)CC(=C)C,C=C(C)CC(O)(C#N)S([CH2-])(=O)=O,296